# Electron affinities of radicals, computed (isolated molecules, 298.15 K, ±0.5 kcal/mol)

| radical | anion | electron affinity (kcal/mol) |
| --- | --- | --- |
| CC(=O)[CH]c1ccon1 | CC(=O)[CH-]c1ccon1 | 51.7 |
| [CH2]C(=O)Cc1ccon1 | [CH2-]C(=O)Cc1ccon1 | 51.8 |
| [CH2]C(=O)Oc1ccno1 | [CH2-]C(=O)Oc1ccno1 | 60.4 |